## Computed tautomers (gas phase, 298.15 K, ±0.3 kcal/mol)

tautomer A	tautomer B	ΔH (A to B) (kcal/mol)	ΔG (A to B) (kcal/mol)
Clc1nc[nH]n1	Clc1ncn[nH]1	0.3	0.3
Clc1nc[nH]n1	Clc1nnc[nH]1	6.5	6.3
Clc1ncn[nH]1	Clc1nc[nH]n1	-0.3	-0.3
Clc1ncn[nH]1	Clc1nnc[nH]1	6.2	6.1